Reaction enthalpies from bond strengths, computed (gas phase, 298.15 K, bond dissociation enthalpies in kJ/mol, ±1.8 kJ/mol)

C=NC(=O)CCl + S -> O=C(S)CCl + C=N: ΔH 11 kJ/mol
  broken: C-N in C=NC(=O)CCl 306, S-H in S 380
  formed: C-S in O=C(S)CCl 308, N-H in C=N 367